## Calculated geometry (isolated molecules, Å, at the energy minimum)

37
C13H19N3O2
N -0.943 -0.658 1.301
H -0.120 4.380 -3.501
C -0.043 2.792 -1.945
H -1.377 -0.346 -2.440
H -1.327 -2.548 1.721
C -0.842 1.568 -1.583
H -0.503 -1.517 3.631
C 0.776 -2.829 0.226
C 0.420 -3.358 1.624
H 1.002 2.612 -2.170
H -1.889 1.865 -1.474
C -0.373 4.110 -1.308
H 0.789 -4.386 1.638
H -1.040 -3.461 -0.433
H -1.093 0.933 -3.636
H -1.745 3.721 -3.013
C -0.706 3.866 -2.756
H 2.152 -2.384 2.387
C -0.429 0.954 -0.265
H 1.201 -3.228 3.611
C 1.138 -2.588 2.731
N -0.134 -3.142 -0.723
C -0.757 0.513 -2.688
C 1.039 0.631 1.575
H 1.363 2.112 0.058
C 0.444 -1.283 3.146
C 0.732 1.318 0.427
H -0.017 -2.738 -1.634
H 0.433 4.792 -1.083
H 0.274 0.176 -2.808
N -1.244 0.001 0.185
C 0.169 -0.383 1.980
O 1.820 -2.244 -0.009
H 1.070 -0.766 3.873
H -1.192 4.124 -0.603
H 1.931 0.846 2.146
O -0.979 -3.453 1.810

Structure: C[C@@H](c1ccc(CC[C@@H](O)C(N)=O)nn1)C1CC1

34
C14H17NO2
C -0.291 -1.828 2.049
C -2.098 3.901 0.784
H -0.024 -2.537 1.269
H 0.118 0.142 2.679
C -1.210 2.121 -0.571
H -1.374 -1.714 2.055
C 1.778 -3.412 -1.726
C 0.396 -0.478 1.831
H 2.724 -3.203 -1.232
H -1.804 2.870 -2.836
C -0.086 0.222 0.574
H -0.136 -0.147 -2.833
C -1.072 2.151 1.835
H 1.611 -1.458 -2.618
H 0.074 -2.331 -2.488
H 1.193 -4.074 -1.090
H -2.226 3.908 -1.320
H -2.607 4.848 0.897
H 2.289 -1.262 1.099
H 1.981 -3.922 -2.666
H -0.776 1.716 2.778
C -0.772 1.469 0.616
C -0.304 0.295 -1.865
H 2.393 0.370 1.764
O -1.341 2.047 -2.999
C -1.879 3.362 -0.452
N -1.699 3.300 1.934
C 1.921 -0.605 1.882
C 0.130 -0.333 -0.682
C -0.957 1.498 -1.813
O 0.787 -1.525 -0.724
H 2.224 -1.014 2.846
H 0.012 -2.245 3.010
C 1.025 -2.131 -1.988

Structure: CCOc1cc(O)c2ccncc2c1C(C)C

17
C4H8N2O3
C 0.194 1.562 -0.600
C -0.130 0.172 -1.010
O 1.243 -2.225 -0.280
H 1.038 -0.842 1.256
H 1.989 -2.630 0.163
H 0.511 -0.232 -1.780
N -0.930 1.319 -1.466
O 0.909 2.222 1.473
H -1.775 1.387 -0.903
H 0.014 -2.281 1.395
H -1.247 -1.584 -0.615
H 1.048 2.107 -0.965
C -0.672 -0.850 -0.048
C 0.442 -1.564 0.691
N -0.069 1.926 0.806
H -1.344 -0.387 0.673
O -1.222 1.901 1.212

Structure: O=[N+]([O-])[C@@H]1N[C@@H]1CCO

47
C16H25ClN2O2S
C 0.390 0.081 -1.894
C -0.951 -3.042 1.147
H -2.197 -3.039 2.761
H 0.830 1.803 0.638
Cl 2.382 -0.259 3.241
C 0.157 0.965 -4.099
H -0.348 -1.481 3.157
H 2.856 0.607 1.132
H 0.507 2.795 -1.814
H 2.082 3.281 -2.443
H 1.892 -1.046 -0.098
H -1.308 0.392 -0.892
H 2.439 4.363 3.547
O -0.478 0.553 -2.892
C -1.284 -1.221 2.644
N -0.325 0.282 -0.667
H 1.579 2.475 -4.650
H -0.018 -3.282 1.674
C -0.679 -2.127 -0.046
C 1.919 0.296 1.584
C 1.305 2.523 -2.504
H 0.655 -0.968 -2.084
H -1.974 0.118 1.162
H -1.375 -3.981 0.789
H 0.025 3.122 -4.120
H 0.913 0.234 -4.387
H -2.149 -3.129 -1.231
H -1.961 -0.801 3.389
H 0.125 -2.594 -0.628
C -0.179 -0.717 0.403
H -3.075 -1.748 0.508
C 1.560 2.610 2.410
C -0.379 1.085 2.250
H -1.667 -1.576 -1.899
C 0.773 2.352 -3.926
H -0.625 0.969 -4.854
C 0.978 1.491 1.673
C -1.898 -2.094 -0.969
H -0.244 0.896 3.317
H 1.397 -1.773 1.400
H -1.052 1.937 2.166
S 2.017 0.969 -1.922
C 1.300 -0.871 0.801
O -3.020 -1.436 -0.409
N -1.912 -2.393 2.038
C 2.024 3.545 3.013
C -1.008 -0.161 1.584

Structure: C#C[C@@H]1C[C@@H]2CNC[C@@H](CO)[C@]2(N[C@H]2OCCCS2)C[C@@H]1Cl

29
C10H13NO4S
O 1.689 2.148 -1.247
O 1.096 -0.717 -1.599
O 0.669 2.557 -3.481
H -1.197 1.732 3.753
H -1.607 1.454 -2.209
N 1.514 -2.605 0.230
C -1.769 -0.091 2.774
H 2.216 -1.889 0.097
H -0.857 1.263 -0.586
H 0.961 1.903 2.548
C -0.878 1.844 -1.505
C 0.299 1.069 2.362
H 1.599 0.196 0.904
H 0.157 -0.196 -3.381
C -0.187 -0.979 1.177
H 1.924 0.116 -3.262
C -0.025 -1.378 -1.213
H -0.550 -2.835 0.191
S 0.720 1.825 -2.251
C 0.664 0.097 1.438
C -1.406 -1.062 1.846
C 0.973 0.115 -2.734
C 0.181 -2.030 0.138
C -0.916 0.976 3.034
O -1.057 -1.358 -1.825
H -1.073 2.891 -1.284
H 1.647 -2.988 1.157
H -2.074 -1.888 1.637
H -2.714 -0.169 3.292

Structure: CS(=O)(=O)COC(=O)[C@@H](N)c1ccccc1

12
C3H2F3N3O
C 0.248 -1.505 -1.589
N -0.389 0.084 -0.343
F -0.628 2.043 2.398
H -0.432 -1.855 0.538
N 0.316 -0.330 -2.278
F 0.902 2.087 0.883
F 0.675 0.351 2.113
N -0.086 0.645 -1.514
C -0.219 -1.257 -0.327
H 0.534 -2.437 -2.039
O -0.945 0.839 0.651
C 0.025 1.335 1.509

Structure: FC(F)(F)On1ccnn1